Isomers, computed (isolated molecules, 298.15 K, ±1.2 kJ/mol)

**C5H5NO2S2**

isomer: enthalpy above the lowest of these (kJ/mol)
CSc1cscc1[N+](=O)[O-]: 295.3
COC(=O)c1nc(S)cs1: 2.9
CC(=O)Oc1nc(S)cs1: 0.0

**C15H27N5O4**

CNC(=O)N(C(C)=O)[C@@]1(N)CCC[C@@]2(CN)CC[C@H]([N+](=O)[O-])C[C@H]21: 17.2
CNC(=O)N(C(C)=O)[C@@]1(N)CCC[C@@]2(CN)CC[C@@H]([N+](=O)[O-])C[C@@H]21: 6.8
CNC(=O)N(C(C)=O)[C@@]1(N)CCC[C@@]2(CN)CC[C@H]([N+](=O)[O-])C[C@@H]21: 0.0

**C11H10F3N**

N/C=C\C=C/c1ccc(C(F)(F)F)cc1: 11.1
N/C=C/C=C\c1ccc(C(F)(F)F)cc1: 8.9
N/C=C\C=C\c1ccc(C(F)(F)F)cc1: 3.3
N/C=C/C=C/c1ccc(C(F)(F)F)cc1: 0.0

**C11H12O3**

CC(=O)O/C=C/OCc1ccccc1: 0.1
CC(=O)O/C=C\OCc1ccccc1: 0.0